Bond dissociation enthalpy by substituent (calculated, isolated molecules, 298.15 K, machine-learned potential, ±0.02 eV)

| substituent | molecule | product | bond dissociation enthalpy (eV) |
| --- | --- | --- | --- |
| methoxycarbonyl | COC(=O)CC(=O)Nc1cccc(SC)c1 | COC(=O)[CH]C(=O)Nc1cccc(SC)c1 + [H] | 3.993 |
| isopropyl | CSc1cccc(NC(=O)CC(C)C)c1 | CSc1cccc(NC(=O)[CH]C(C)C)c1 + [H] | 4.078 |
| carboxy | CSc1cccc(NC(=O)CC(=O)O)c1 | CSc1cccc(NC(=O)[CH]C(=O)O)c1 + [H] | 3.998 |
| H | CSc1cccc(NC(C)=O)c1 | [CH2]C(=O)Nc1cccc(SC)c1 + [H] | 4.244 |
| methylsulfonyl | CSc1cccc(NC(=O)CS(C)(=O)=O)c1 | CSc1cccc(NC(=O)[CH]S(C)(=O)=O)c1 + [H] | 4.307 |

| substituent | molecule | product | bond dissociation enthalpy (eV) |
| --- | --- | --- | --- |
| H | N#CCC(=O)CCC=O | N#CCC(=O)[CH]CC=O + [H] | 4.082 |
| chloromethyl | N#CCC(=O)CCC(=O)CCl | N#CCC(=O)[CH]CC(=O)CCl + [H] | 4.086 |
| dimethylamino | CN(C)C(=O)CCC(=O)CC#N | CN(C)C(=O)C[CH]C(=O)CC#N + [H] | 4.115 |
| methylsulfonyl | CS(=O)(=O)C(=O)CCC(=O)CC#N | CS(=O)(=O)C(=O)C[CH]C(=O)CC#N + [H] | 4.071 |
| trifluoromethoxy | N#CCC(=O)CCC(=O)OC(F)(F)F | N#CCC(=O)[CH]CC(=O)OC(F)(F)F + [H] | 4.099 |

| substituent | molecule | product | bond dissociation enthalpy (eV) |
| --- | --- | --- | --- |
| hydroxy | O=C(NCO)c1cccc(S)c1 | O=C(NCO)c1c[c]cc(S)c1 + [H] | 4.901 |
| fluoro | O=C(NCF)c1cccc(S)c1 | O=C(NCF)c1c[c]cc(S)c1 + [H] | 4.900 |
| acetamido | CC(=O)NCNC(=O)c1cccc(S)c1 | CC(=O)NCNC(=O)c1c[c]cc(S)c1 + [H] | 4.900 |
| acetoxy | CC(=O)OCNC(=O)c1cccc(S)c1 | CC(=O)OCNC(=O)c1c[c]cc(S)c1 + [H] | 4.901 |
| methylthio | CSCNC(=O)c1cccc(S)c1 | CSCNC(=O)c1c[c]cc(S)c1 + [H] | 4.900 |